Conformers, computed (gas phase, atoms numbered as in the SMILES, hydrogens last, ±0.004 eV)

CP(C)[C@]1(F)C[C@@H](NO)[C@@]1(S)Oc1nc(Cl)n[nH]1

| conformer | shape | energy above the lowest (eV) |
| --- | --- | --- |
| 1 | C1-P2-C4-F5 54°; C6-C7-N8-O9 -170°; C7-N8-O9-H29 -100°; C7-C10-S11-H30 49°; C7-C10-O12-C13 -86°; hydrogen bond O9-H···N14 1.93 Å | 0.000 |
| 2 | C1-P2-C4-F5 165°; C6-C7-N8-O9 -167°; C7-N8-O9-H29 -97°; C7-C10-S11-H30 56°; C7-C10-O12-C13 -84°; hydrogen bond O9-H···N14 1.93 Å | 0.058 |
| 3 | C1-P2-C4-F5 166°; C6-C7-N8-O9 -167°; C7-N8-O9-H29 -96°; C7-C10-S11-H30 -144°; C7-C10-O12-C13 -84°; hydrogen bond O9-H···N14 1.91 Å | 0.092 |
| 4 | C1-P2-C4-F5 53°; C6-C7-N8-O9 -69°; C7-N8-O9-H29 -120°; C7-C10-S11-H30 66°; C7-C10-O12-C13 -62° | 0.135 |
| 5 | C1-P2-C4-F5 163°; C6-C7-N8-O9 171°; C7-N8-O9-H29 123°; C7-C10-S11-H30 -161°; C7-C10-O12-C13 173° | 0.151 |

NC(=O)c1cc(S)ccc1C(=O)O

| conformer | shape | energy above the lowest (eV) |
| --- | --- | --- |
| 1 | H14-N1-C2-O3 -7°; N1-C2-C4-C5 146°; C5-C6-S7-H17 2°; C9-C10-C11-O12 -143°; C10-C11-O13-H20 -177°; hydrogen bond N1-H···O12 1.82 Å | 0.000 |
| 2 | H14-N1-C2-O3 -169°; N1-C2-C4-C5 42°; C5-C6-S7-H17 -179°; C9-C10-C11-O12 -24°; C10-C11-O13-H20 5°; hydrogen bond O13-H···O3 1.64 Å | 0.003 |
| 3 | H14-N1-C2-O3 -6°; N1-C2-C4-C5 43°; C5-C6-S7-H17 3°; C9-C10-C11-O12 -24°; C10-C11-O13-H20 5°; hydrogen bond O13-H···O3 1.65 Å | 0.014 |
| 4 | H14-N1-C2-O3 168°; N1-C2-C4-C5 -146°; C5-C6-S7-H17 179°; C9-C10-C11-O12 144°; C10-C11-O13-H20 177°; hydrogen bond N1-H···O12 1.82 Å | 0.018 |
| 5 | H14-N1-C2-O3 10°; N1-C2-C4-C5 -57°; C5-C6-S7-H17 -179°; C9-C10-C11-O12 -29°; C10-C11-O13-H20 177° | 0.065 |

O=N[C@H](CC1CCC1)C1CCC1

| conformer | shape | energy above the lowest (eV) |
| --- | --- | --- |
| 1 | O1-N2-C3-C4 -124°; N2-C3-C4-C5 72°; C3-C4-C5-C6 171°; N2-C3-C9-C10 -68° | 0.000 |
| 2 | O1-N2-C3-C4 -127°; N2-C3-C4-C5 171°; C3-C4-C5-C6 -168°; N2-C3-C9-C10 -167° | 0.007 |
| 3 | O1-N2-C3-C4 -98°; N2-C3-C4-C5 180°; C3-C4-C5-C6 -64°; N2-C3-C9-C10 -48° | 0.018 |
| 4 | O1-N2-C3-C4 -120°; N2-C3-C4-C5 69°; C3-C4-C5-C6 -73°; N2-C3-C9-C10 -52° | 0.025 |
| 5 | O1-N2-C3-C4 -130°; N2-C3-C4-C5 -64°; C3-C4-C5-C6 -81°; N2-C3-C9-C10 -173° | 0.026 |

COC(=O)/C(=C/[C@H]1CCSc2nncnc21)CNc1cc[nH]c1

| conformer | shape | energy above the lowest (eV) |
| --- | --- | --- |
| 1 | C1-O2-C3-O4 0°; O2-C3-C5-C6 -9°; C5-C6-C7-C8 103°; C3-C5-C17-N18 109°; C5-C17-N18-C19 179° | 0.000 |
| 2 | C1-O2-C3-O4 -1°; O2-C3-C5-C6 179°; C5-C6-C7-C8 126°; C3-C5-C17-N18 -95°; C5-C17-N18-C19 -169°; hydrogen bond N18-H···N15 2.22 Å | 0.014 |
| 3 | C1-O2-C3-O4 1°; O2-C3-C5-C6 -175°; C5-C6-C7-C8 -93°; C3-C5-C17-N18 -140°; C5-C17-N18-C19 79° | 0.021 |
| 4 | C1-O2-C3-O4 1°; O2-C3-C5-C6 8°; C5-C6-C7-C8 -67°; C3-C5-C17-N18 -71°; C5-C17-N18-C19 -169° | 0.029 |
| 5 | C1-O2-C3-O4 0°; O2-C3-C5-C6 -38°; C5-C6-C7-C8 161°; C3-C5-C17-N18 -58°; C5-C17-N18-C19 -79° | 0.080 |

COC(=O)/C(=C\[C@H]1CCSc2nncnc21)CNc1cc[nH]c1

| conformer | shape | energy above the lowest (eV) |
| --- | --- | --- |
| 1 | C1-O2-C3-O4 0°; O2-C3-C5-C6 166°; C5-C6-C7-C8 84°; C3-C5-C17-N18 -62°; C5-C17-N18-C19 -61° | 0.000 |
| 2 | C1-O2-C3-O4 0°; O2-C3-C5-C6 162°; C5-C6-C7-C8 89°; C3-C5-C17-N18 78°; C5-C17-N18-C19 62° | 0.001 |
| 3 | C1-O2-C3-O4 0°; O2-C3-C5-C6 163°; C5-C6-C7-C8 87°; C3-C5-C17-N18 -172°; C5-C17-N18-C19 82° | 0.009 |
| 4 | C1-O2-C3-O4 -2°; O2-C3-C5-C6 -21°; C5-C6-C7-C8 104°; C3-C5-C17-N18 -180°; C5-C17-N18-C19 -84° | 0.095 |
| 5 | C1-O2-C3-O4 -2°; O2-C3-C5-C6 -17°; C5-C6-C7-C8 94°; C3-C5-C17-N18 173°; C5-C17-N18-C19 176° | 0.135 |

C=C[C@H](CCl)O/C=C\Br

| conformer | shape | energy above the lowest (eV) |
| --- | --- | --- |
| 1 | C1-C2-C3-C4 111°; C2-C3-C4-Cl5 64°; C2-C3-O6-C7 -78°; C3-O6-C7-C8 167° | 0.000 |
| 2 | C1-C2-C3-C4 -120°; C2-C3-C4-Cl5 67°; C2-C3-O6-C7 -68°; C3-O6-C7-C8 -178° | 0.007 |
| 3 | C1-C2-C3-C4 -117°; C2-C3-C4-Cl5 174°; C2-C3-O6-C7 -73°; C3-O6-C7-C8 170° | 0.021 |
| 4 | C1-C2-C3-C4 -117°; C2-C3-C4-Cl5 -56°; C2-C3-O6-C7 -64°; C3-O6-C7-C8 -166° | 0.043 |
| 5 | C1-C2-C3-C4 -109°; C2-C3-C4-Cl5 176°; C2-C3-O6-C7 -142°; C3-O6-C7-C8 -177° | 0.048 |

17
C=C[C@H](CCl)O/C=C\Br conformer 1, 0.000 eV
C 1.3437 1.4233 -0.5416
C 1.5005 0.1164 -0.3444
C 0.3675 -0.8295 -0.0733
C 0.1216 -1.7999 -1.2181
Cl 1.5283 -2.8660 -1.4438
O -0.8734 -0.1498 0.0802
C -1.0501 0.4528 1.2776
C -2.0249 1.3290 1.5036
Br -3.2188 1.8629 0.1618
H 0.3684 1.8881 -0.5081
H 2.1961 2.0548 -0.7432
H 2.4832 -0.3350 -0.3854
H 0.5779 -1.4101 0.8320
H -0.7348 -2.4278 -0.9957
H -0.0421 -1.2588 -2.1448
H -0.3652 0.1780 2.0717
H -2.1779 1.7716 2.4718

17
C=C[C@H](CCl)O/C=C\Br conformer 2, 0.007 eV
C -2.2282 -0.7765 -0.5676
C -1.4032 0.1139 -0.0232
C -0.1142 -0.2548 0.6362
C -0.0535 0.1502 2.0977
Cl -1.2182 -0.7909 3.0533
O 0.9827 0.4586 0.0495
C 1.2784 0.1036 -1.2211
C 2.2857 0.6438 -1.9015
Br 3.3983 1.9644 -1.1734
H -1.9977 -1.8338 -0.5522
H -3.1580 -0.4764 -1.0275
H -1.6378 1.1726 -0.0363
H 0.0600 -1.3313 0.5514
H 0.9382 -0.0432 2.4934
H -0.2951 1.2027 2.2142
H 0.6518 -0.6497 -1.6826
H 2.5109 0.3467 -2.9103

17
C=C[C@H](CCl)O/C=C\Br conformer 3, 0.021 eV
C -0.9105 -1.8446 -1.3313
C 0.1122 -1.1810 -0.7972
C 0.1239 0.3074 -0.6269
C 1.2245 0.9315 -1.4550
Cl 1.1426 2.7072 -1.4150
O 0.3966 0.6529 0.7304
C -0.6237 0.4262 1.5862
C -0.4910 0.5086 2.9070
Br 1.1427 0.9094 3.7319
H -1.7992 -1.3258 -1.6671
H -0.8878 -2.9179 -1.4487
H 0.9959 -1.7043 -0.4502
H -0.8404 0.7290 -0.9267
H 1.1290 0.6222 -2.4913
H 2.1968 0.6381 -1.0681
H -1.5870 0.1841 1.1525
H -1.3246 0.3569 3.5694

17
C=C[C@H](CCl)O/C=C\Br conformer 4, 0.043 eV
C 0.3535 2.1103 1.1855
C 0.7539 0.8848 0.8521
C -0.2012 -0.2449 0.6255
C -0.0346 -1.3867 1.6061
Cl 1.6197 -2.0440 1.6200
O -0.0543 -0.8171 -0.6761
C -0.3455 0.0151 -1.7007
C -0.5235 -0.4145 -2.9471
Br -0.4222 -2.2250 -3.4171
H 1.0624 2.9056 1.3628
H -0.6972 2.3471 1.2966
H 1.8045 0.6510 0.7357
H -1.2289 0.1204 0.7401
H -0.6987 -2.2020 1.3362
H -0.2530 -1.0404 2.6120
H -0.4078 1.0735 -1.4773
H -0.7270 0.2668 -3.7543